**Calculated geometry (gas phase, Å, at the energy minimum)**

21
C6H11N3S
H 0.992 0.504 3.200
H -1.890 -2.474 -1.981
C 1.669 0.898 2.445
H 3.453 0.150 0.668
C -2.239 0.103 0.404
H 2.327 -0.322 -0.621
N -1.595 -1.736 -2.609
H 1.526 1.982 2.375
C -1.501 -0.130 -0.710
H -3.310 0.120 0.507
C -2.031 -0.447 -2.076
C 2.501 0.374 0.192
H 2.687 0.698 2.770
H -3.120 -0.425 -2.055
N 1.449 0.230 1.181
H -0.582 -1.758 -2.604
N -0.131 -0.078 -0.543
S -1.205 0.418 1.750
H 2.535 1.387 -0.222
H -1.703 0.328 -2.769
C 0.171 0.178 0.699
SMILES: CN(C)c1nc(CN)cs1

29
C12H14N2S
C 2.873 -1.713 -2.826
H -2.442 3.686 1.226
C -0.714 -0.770 -0.307
C 2.543 -1.934 -0.080
C 2.333 -0.657 -2.099
C 0.052 0.224 0.211
H 3.004 -1.619 -3.895
H -3.071 3.342 2.853
C -2.403 2.990 2.070
C -1.895 0.916 0.985
C 1.538 0.368 0.060
C -4.208 1.473 1.363
H 3.375 -3.899 -0.290
H 2.412 -2.021 0.991
H 1.977 0.426 1.058
H -4.805 2.011 2.096
H -4.473 0.419 1.421
H -0.407 -1.611 -0.904
N -2.809 1.651 1.686
H -1.385 2.960 2.443
N -0.621 1.188 0.935
H 1.742 1.326 -0.424
S -2.370 -0.521 0.112
H 2.040 0.254 -2.607
H 3.673 -3.704 -2.741
C 3.249 -2.884 -2.179
C 3.083 -2.992 -0.802
C 2.164 -0.754 -0.719
H -4.457 1.844 0.363
SMILES: CN(C)c1nc(Cc2ccccc2)cs1

16
C5H7FN2S
H 0.423 0.914 -2.255
N -0.831 -0.623 1.155
H 0.374 1.393 1.847
H 1.931 0.757 1.298
H 1.926 0.304 -1.532
C -1.638 -1.694 0.961
S -0.910 -1.167 -1.371
H -2.422 -2.989 -0.628
H 1.422 2.393 0.819
H 1.529 2.033 -1.466
N 0.409 0.878 -0.167
F -2.191 -2.235 2.039
C 1.114 1.030 -1.421
C -0.383 -0.217 -0.005
C -1.830 -2.158 -0.294
C 1.076 1.381 1.020
SMILES: CN(C)c1nc(F)cs1

18
C5H9N3S
H -2.630 0.153 -1.186
H 2.162 -0.102 -2.858
H -3.383 0.074 0.403
H 3.430 0.137 0.716
C -2.528 -0.255 -0.181
H -1.010 -0.936 2.162
H -2.166 0.406 2.321
H -0.421 0.728 2.250
C 2.004 0.188 -0.680
C -0.154 0.154 -0.264
S -0.145 -0.104 -1.985
H -2.539 -1.348 -0.244
H 4.003 -0.075 -0.835
C 1.581 -0.013 -1.958
N 3.315 0.375 -0.255
C -1.222 0.099 1.876
N -1.323 0.252 0.437
N 1.026 0.268 0.282
SMILES: CN(C)c1nc(N)cs1